Reaction thermochemistry (computed, isolated molecules, 298.15 K, machine-learned potential, ±0.7 kcal/mol)

{"reaction": "C=CCC=COP(=O)(O)O + hydrogen chloride (Cl) ⇌ C=CCCC(Cl)OP(=O)(O)O", "type": "addition of hydrogen chloride to the C=C bond", "delta_h_kcal_per_mol": -16.1, "gibbs_energy_of_reaction_kcal_per_mol": -6.6}
{"reaction": "C=COP(=O)(O)O + hydrogen chloride (Cl) ⇌ CC(Cl)OP(=O)(O)O", "type": "addition of hydrogen chloride to the C=C bond", "delta_h_kcal_per_mol": -18.5, "gibbs_energy_of_reaction_kcal_per_mol": -6.9}
{"reaction": "CC(=O)C=COP(=O)(O)O + water (O) ⇌ CC(O)(O)C=COP(=O)(O)O", "type": "hydration of the carbonyl group", "delta_h_kcal_per_mol": -0.2, "gibbs_energy_of_reaction_kcal_per_mol": 10.3}
{"reaction": "CC(=O)CC=COP(=O)(O)O + water (O) ⇌ CC(=O)CC=CO + phosphoric acid (O=P(O)(O)O)", "type": "hydrolysis of the phosphate", "delta_h_kcal_per_mol": 1.8, "gibbs_energy_of_reaction_kcal_per_mol": -0.4}
{"reaction": "CC(=O)NC=COP(=O)(O)O + hydrogen chloride (Cl) ⇌ CC(=O)NCC(Cl)OP(=O)(O)O", "type": "addition of hydrogen chloride to the C=C bond", "delta_h_kcal_per_mol": -17.1, "gibbs_energy_of_reaction_kcal_per_mol": -4.7}
{"reaction": "CC(=O)OC=COP(=O)(O)O + methane (C) ⇌ ethane (CC) + O=COC=COP(=O)(O)O", "type": "exchange of groups with methane", "delta_h_kcal_per_mol": 14.3, "gibbs_energy_of_reaction_kcal_per_mol": 12.3}
{"reaction": "CC(C)(C)C=COP(=O)(O)O + water (O) ⇌ CC(C)(C)C=CO + phosphoric acid (O=P(O)(O)O)", "type": "hydrolysis of the phosphate", "delta_h_kcal_per_mol": -0.2, "gibbs_energy_of_reaction_kcal_per_mol": -1.1}
{"reaction": "CC(C)C=COP(=O)(O)O + hydrogen chloride (Cl) ⇌ CC(C)C(Cl)COP(=O)(O)O", "type": "addition of hydrogen chloride to the C=C bond", "delta_h_kcal_per_mol": -15.3, "gibbs_energy_of_reaction_kcal_per_mol": -3.3}